## Calculated proton affinities (isolated molecules, 298.15 K, from a machine-learned potential, ±3 kJ/mol)

### Cc1c(CN)c(Nc2cccnc2)nc2cc(N)cc(CCO)c12

ion formed: atom; proton affinity (kJ/mol)
Cc1c(CN)c(Nc2cccnc2)[nH+]c2cc(N)cc(CCO)c12: N; 1026
Cc1c(CN)c(Nc2ccc[nH+]c2)nc2cc(N)cc(CCO)c12: N; 1005
Cc1c(C[NH3+])c(Nc2cccnc2)nc2cc(N)cc(CCO)c12: N; 956
Cc1c(CN)c([NH2+]c2cccnc2)nc2cc(N)cc(CCO)c12: N; 948
Cc1c(CN)c(Nc2cccnc2)nc2cc([NH3+])cc(CCO)c12: N; 900
Cc1c(CN)c(Nc2cccnc2)nc2cc(N)cc(CC[OH2+])c12: O; 839

### Cc1c(CNC(=O)Nc2ccccc2)c(O)cc(F)c1[N+](=O)[O-]

Cc1c(CNC(=[OH+])Nc2ccccc2)c(O)cc(F)c1[N+](=O)[O-]: O; 910